# Computed heats of reaction (gas phase, 298.15 K, ±0.5 to 1 kcal/mol)

| reaction | ΔH (kcal/mol) | Gibbs energy of reaction (kcal/mol) |
| --- | --- | --- |
| CC(=O)Oc1c(N)nc(=O)[nH]c1[N+](=O)[O-] + O → CC(=O)Oc1c[nH]c(=O)nc1N + O[N+](=O)[O-] | 23.3 | 21.4 |
| CC(=O)Oc1c(N)nc(=O)[nH]c1Cl + Cl → CC(=O)Oc1c[nH]c(=O)nc1N + ClCl | 27.4 | 26.9 |
| Nc1nc(=O)[nH]cc1OC(=O)CCl + Cl → CC(=O)Oc1c[nH]c(=O)nc1N + ClCl | 23.0 | 22.1 |
| CC(=O)O + Nc1nc(=O)[nH]cc1O → CC(=O)Oc1c[nH]c(=O)nc1N + O | 0.5 | 2.5 |
| NC(Cl)CC(=O)Cl + Cl → NCCC(=O)Cl + ClCl | 33.4 | 32.4 |
| NCCC(=O)O + Cl → NCCC(=O)Cl + O | 9.5 | 8.6 |
| CCCN + O=CCl → NCCC(=O)Cl + C | -12.4 | -10.3 |
| NCC(Cl)C(=O)Cl + Cl → NCCC(=O)Cl + ClCl | 25.2 | 24.5 |
| COCC(Cl)C(=O)OC(C)Cc1ccccc1 + Cl → COCCC(=O)OC(C)Cc1ccccc1 + ClCl | 26.0 | 25.6 |
| COCCC(=O)OC(C)Cc1cccc([N+](=O)[O-])c1 + O → COCCC(=O)OC(C)Cc1ccccc1 + O[N+](=O)[O-] | 30.2 | 28.6 |
| COC(Cl)CC(=O)OC(C)Cc1ccccc1 + Cl → COCCC(=O)OC(C)Cc1ccccc1 + ClCl | 34.1 | 33.4 |
| COCCC(=O)OC(C)Cc1cccc(Cl)c1 + Cl → COCCC(=O)OC(C)Cc1ccccc1 + ClCl | 28.7 | 28.2 |
| CN(C=O)C(Cl)C1CCC1 + Cl → CN(C=O)CC1CCC1 + ClCl | 33.2 | 32.6 |
| CCC(C)CN(C)C=O → CN(C=O)CC1CCC1 + [H][H] | 35.4 | 27.6 |
| CN(C=O)CC1CCC1Cl + Cl → CN(C=O)CC1CCC1 + ClCl | 33.8 | 33.1 |
| CN(CC1CCC1)C(=O)O + O → CN(C=O)CC1CCC1 + OO | 82.3 | 81.4 |